Computed positions (Å), relaxed positions (Å), forces (kJ/mol/Å, ±0.9) and work on the way back, half of force times distance (kJ/mol), a distorted molecule. Atoms in the order of the SMILES, hydrogens last

CC(=O)/C=C/C=C\C=C/S:

20
positions, relaxed positions, forces, work
C 0.093 2.605 -2.233 0.161 2.592 -2.172 337.1 156.9 341.4 20.9
C 1.612 2.108 -1.901 1.575 2.136 -1.905 -844.9 -168.4 181.0 12.9
O 2.439 2.640 -2.451 2.523 2.685 -2.435 708.1 377.6 -382.8 35.2
C 1.808 1.013 -1.007 1.805 1.005 -0.987 -111.9 -244.0 274.8 3.9
C 0.825 0.315 -0.277 0.830 0.334 -0.344 128.4 151.7 -255.7 10.3
C 1.106 -0.835 0.545 1.098 -0.767 0.550 93.5 221.4 -103.2 6.9
C 0.131 -1.476 1.138 0.168 -1.484 1.223 -109.1 -214.1 232.7 8.7
C -1.302 -1.268 1.188 -1.262 -1.288 1.172 210.6 245.2 -291.0 4.1
C -2.105 -2.004 1.882 -2.147 -2.029 1.865 -489.8 -24.9 74.8 10.0
S -1.733 -3.305 2.918 -1.692 -3.338 2.936 18.5 -109.8 87.9 3.0
H -0.381 1.787 -2.574 -0.428 1.784 -2.605 -198.9 -229.3 -161.6 7.5
H 0.180 3.500 -2.839 0.191 3.430 -2.861 -21.5 -33.4 -20.6 1.3
H -0.288 2.846 -1.221 -0.326 2.900 -1.246 -29.8 11.8 -60.4 1.6
H 2.850 0.748 -0.861 2.844 0.733 -0.852 1.3 -9.2 1.2 0.1
H -0.224 0.577 -0.497 -0.201 0.628 -0.498 60.5 -11.0 35.9 0.4
H 2.149 -1.032 0.748 2.140 -1.031 0.683 -7.0 -34.9 -8.9 0.3
H 0.440 -2.281 1.806 0.526 -2.283 1.861 6.5 -3.6 -14.1 -0.1
H -1.713 -0.475 0.523 -1.665 -0.506 0.544 11.1 -69.4 75.0 2.1
H -3.233 -1.760 1.795 -3.206 -1.833 1.783 191.6 -47.6 25.5 4.2
H -2.986 -3.652 3.310 -2.937 -3.666 3.287 45.5 35.2 -32.0 1.2

Sum of the work: 134.5 kJ/mol. Energy above the relaxed shape: 134.0 kJ/mol